Calculated conformers (isolated molecules, atoms numbered as in the SMILES, hydrogens last, ±0.4 kJ/mol)

CC#CC[C@](N)(C#N)S(C)(=O)=O:

| conformer | shape | ΔE (kJ/mol) |
| --- | --- | --- |
| 1 | C3-C4-C5-N6 58°; C4-C5-N6-H18 -62°; C4-C5-S9-C10 172° | 0.00 |
| 2 | C3-C4-C5-N6 173°; C4-C5-N6-H18 176°; C4-C5-S9-C10 75° | 0.31 |
| 3 | C3-C4-C5-N6 62°; C4-C5-N6-H18 -54°; C4-C5-S9-C10 -62° | 7.44 |
| 4 | C3-C4-C5-N6 -49°; C4-C5-N6-H18 175°; C4-C5-S9-C10 64° | 8.94 |
| 5 | C3-C4-C5-N6 -55°; C4-C5-N6-H18 63°; C4-C5-S9-C10 158° | 9.52 |

CC(=O)N[C@H]1CC[C@@H](C=O)NC1:

| conformer | shape | ΔE (kJ/mol) |
| --- | --- | --- |
| 1 | C1-C2-N4-C5 174°; C2-N4-C5-C6 157°; C7-C8-C9-O10 135°; N4 on C5 equatorial; C9 on C8 axial | 0.00 |
| 2 | C1-C2-N4-C5 -12°; C2-N4-C5-C6 152°; C7-C8-C9-O10 135°; N4 on C5 equatorial; C9 on C8 axial | 8.96 |
| 3 | C1-C2-N4-C5 -174°; C2-N4-C5-C6 80°; C7-C8-C9-O10 122°; hydrogen bond N4-H···O10 2.15 Å | 11.97 |
| 4 | C1-C2-N4-C5 -172°; C2-N4-C5-C6 77°; C7-C8-C9-O10 122°; hydrogen bond N4-H···O10 2.17 Å | 12.31 |
| 5 | C1-C2-N4-C5 176°; C2-N4-C5-C6 -70°; C7-C8-C9-O10 112°; hydrogen bond N11-H···O3 2.24 Å | 18.67 |

O=C1N[C@H](S)[C@@H]1Cl:

| conformer | shape | ΔE (kJ/mol) |
| --- | --- | --- |
| 1 | N3-C4-S5-H10 -62° | 0.00 |
| 2 | N3-C4-S5-H10 87° | 5.49 |
| 3 | N3-C4-S5-H10 167° | 8.37 |

CC(=O)N[C@H](CC=O)OC(C)=O:

| conformer | shape | ΔE (kJ/mol) |
| --- | --- | --- |
| 1 | C1-C2-N4-C5 -169°; C2-N4-C5-C6 -155°; N4-C5-C6-C7 -54°; C5-C6-C7-O8 14°; N4-C5-O9-C10 -156°; hydrogen bond N4-H···O8 2.13 Å | 0.00 |
| 2 | C1-C2-N4-C5 168°; C2-N4-C5-C6 49°; N4-C5-C6-C7 161°; C5-C6-C7-O8 -6°; N4-C5-O9-C10 -71° | 2.34 |
| 3 | C1-C2-N4-C5 173°; C2-N4-C5-C6 52°; N4-C5-C6-C7 69°; C5-C6-C7-O8 7°; N4-C5-O9-C10 -69° | 5.46 |
| 4 | C1-C2-N4-C5 -176°; C2-N4-C5-C6 -157°; N4-C5-C6-C7 71°; C5-C6-C7-O8 3°; N4-C5-O9-C10 -156° | 13.14 |
| 5 | C1-C2-N4-C5 169°; C2-N4-C5-C6 57°; N4-C5-C6-C7 60°; C5-C6-C7-O8 -142°; N4-C5-O9-C10 -68° | 14.15 |

NC(=O)[C@H]1C[C@H]1c1ccc(C(F)(F)F)cc1:

| conformer | shape | ΔE (kJ/mol) |
| --- | --- | --- |
| 1 | H17-N1-C2-O3 -167°; N1-C2-C4-C5 177°; C5-C6-C7-C8 -170°; C9-C10-C11-F12 31° | 0.00 |
| 2 | H17-N1-C2-O3 -167°; N1-C2-C4-C5 177°; C5-C6-C7-C8 4°; C9-C10-C11-F12 -131° | 0.06 |
| 3 | H17-N1-C2-O3 159°; N1-C2-C4-C5 -25°; C5-C6-C7-C8 -40°; C9-C10-C11-F12 -157° | 7.72 |

COC(=O)[C@H]1C[C@H](Br)CCC1=O:

| conformer | shape | ΔE (kJ/mol) |
| --- | --- | --- |
| 1 | C1-O2-C3-O4 -4°; O2-C3-C5-C6 157° | 0.00 |
| 2 | C1-O2-C3-O4 4°; O2-C3-C5-C6 -39° | 5.01 |
| 3 | C1-O2-C3-O4 1°; O2-C3-C5-C6 -167° | 5.15 |
| 4 | C1-O2-C3-O4 0°; O2-C3-C5-C6 85° | 5.49 |
| 5 | C1-O2-C3-O4 -4°; O2-C3-C5-C6 149° | 18.74 |